One bond to hydrogen stretched or pressed: calculated positions (Å) and forces (eV/Å, ±0.009); atoms in the order of the SMILES, hydrogens last

| molecule | bond | relaxed length (Å) | length (Å) | force on H, away from its neighbour (eV/Å) | energy above the relaxed shape (eV) |
| --- | --- | --- | --- | --- | --- |
| CC(=O)CCC(=O)[C@H](O)CCO | C4–H16 | 1.089 | 0.959 | 6.396 | 0.368 |
| CC(C)(C)/C=C/[C@H](O)c1ccc([N+](=O)[O-])cc1 | C5–H27 | 1.088 | 1.002 | 3.768 | 0.152 |

## CC(=O)CCC(=O)[C@H](O)CCO

atom x y z Fx Fy Fz
C1 -0.879 -2.948 1.925 0.040 0.040 0.009
C2 -0.885 -1.589 1.286 -0.120 0.052 -0.039
O3 -1.266 -1.428 0.144 -0.005 -0.030 -0.035
C4 -0.398 -0.443 2.144 -4.815 1.893 -3.151
C5 -0.069 0.794 1.336 -0.102 0.039 -0.081
C6 1.022 0.494 0.334 -0.011 0.011 0.020
O7 1.684 -0.520 0.413 -0.003 -0.017 0.017
C8 1.312 1.488 -0.789 0.034 0.006 0.002
O9 0.573 2.684 -0.683 -0.008 0.020 0.005
C10 1.159 0.793 -2.150 0.031 -0.028 -0.022
C11 -0.271 0.867 -2.682 0.002 0.001 -0.023
O12 -1.253 0.789 -1.658 -0.018 -0.032 0.019
H13 0.159 -3.272 2.017 0.005 -0.008 0.000
H14 -1.428 -3.656 1.313 -0.011 -0.014 -0.019
H15 -1.297 -2.904 2.929 -0.007 -0.002 0.012
H16 0.362 -0.747 2.643 5.084 -2.011 3.320
H17 -1.186 -0.231 2.872 -0.083 0.028 -0.063
H18 0.278 1.608 1.976 0.008 0.009 0.012
H19 -0.945 1.170 0.813 0.020 0.009 0.001
H20 2.358 1.767 -0.655 -0.012 -0.012 0.000
H21 -0.344 2.449 -0.870 -0.005 -0.001 -0.002
H22 1.485 -0.241 -2.034 -0.007 0.020 -0.004
H23 1.821 1.264 -2.879 -0.019 -0.007 0.014
H24 -0.431 0.095 -3.438 0.002 0.012 0.010
H25 -0.436 1.832 -3.158 0.002 -0.009 0.006
H26 -1.229 -0.073 -1.218 0.004 0.029 -0.010

## CC(C)(C)/C=C/[C@H](O)c1ccc([N+](=O)[O-])cc1

atom x y z Fx Fy Fz
C1 -2.784 -1.189 2.902 0.016 -0.004 0.014
C2 -1.469 -1.354 2.136 0.004 -0.080 -0.059
C3 -0.321 -1.493 3.140 -0.004 0.004 -0.015
C4 -1.539 -2.602 1.266 0.007 0.000 0.005
C5 -1.236 -0.104 1.330 -0.087 -2.997 -1.921
C6 -1.055 -0.013 0.012 -0.009 -0.120 -0.094
C7 -0.833 1.295 -0.689 0.010 -0.019 0.032
O8 -1.863 1.545 -1.636 -0.032 0.005 0.004
C9 0.489 1.312 -1.421 -0.005 -0.007 0.026
C10 0.556 1.452 -2.803 -0.019 0.007 -0.033
C11 1.786 1.463 -3.450 0.010 0.000 -0.021
C12 2.937 1.335 -2.692 0.010 -0.004 0.001
N13 4.239 1.350 -3.369 -0.030 0.011 0.012
O14 5.240 1.238 -2.676 0.014 -0.006 0.001
O15 4.246 1.474 -4.585 0.008 -0.004 -0.011
C16 2.903 1.194 -1.312 -0.018 0.000 0.007
C17 1.668 1.181 -0.684 0.016 0.001 0.029
H18 -2.958 -2.051 3.546 0.001 -0.001 0.000
H19 -2.760 -0.298 3.530 -0.006 0.011 0.013
H20 -3.626 -1.098 2.216 -0.018 -0.001 -0.018
H21 0.631 -1.626 2.625 0.002 -0.001 0.001
H22 -0.246 -0.607 3.772 0.006 0.008 0.015
H23 -0.485 -2.356 3.786 -0.002 0.000 0.000
H24 -1.713 -3.477 1.892 -0.001 -0.013 0.001
H25 -2.353 -2.536 0.544 0.006 -0.002 0.000
H26 -0.607 -2.758 0.721 -0.010 0.002 0.004
H27 -1.210 0.741 1.867 0.094 3.174 2.029
H28 -1.071 -0.889 -0.628 0.005 0.019 -0.001
H29 -0.814 2.094 0.061 0.004 0.015 0.002
H30 -2.700 1.418 -1.184 0.020 0.003 -0.011
H31 -0.357 1.557 -3.369 0.011 -0.001 0.002
H32 1.862 1.571 -4.521 -0.003 -0.002 0.014
H33 3.824 1.099 -0.760 0.001 -0.003 -0.001
H34 1.616 1.064 0.391 0.000 0.006 -0.024